Geometry of NN[C@H]1CCNCC[C@H]2CCCC[C@H]21, C11H23N3 (computed, gas phase, Å, at the energy minimum):

37
NN[C@H]1CCNCC[C@H]2CCCC[C@H]21 C11H23N3
H -0.3912 2.1009 0.8220
C -2.1033 0.6295 -0.7160
H 2.3477 0.4665 2.8082
H 1.0535 2.8548 -0.9249
H 2.0684 1.8669 0.9098
H 0.6277 -0.5525 -1.8475
H 0.9646 -2.5827 2.6650
C -0.9200 0.1726 0.1492
H 1.1292 1.2878 -1.6746
H -2.8326 -0.1800 -0.7869
C 1.3224 0.6169 2.4386
H 1.8150 -1.6380 1.4605
N 0.9301 -2.4808 -1.8331
C 0.4668 1.9525 -1.1140
H 0.8985 1.4545 2.9975
C -0.7516 2.3037 -1.9595
N 0.7447 -1.2516 -1.1304
C 0.8482 -1.7591 1.9572
H -1.2995 3.1188 -1.4770
H -1.2760 -1.7013 -0.8152
C -0.2120 -2.1701 0.9420
C -1.6901 1.1124 -2.0994
H 0.0325 -2.9392 -1.9820
H 1.9338 0.1973 0.4162
H 0.0367 -3.1679 0.5685
N 0.4762 -0.5455 2.6898
H 0.4722 -0.7350 3.6801
H 1.4794 -3.0926 -1.2463
H -1.1965 0.3054 -2.6516
H -1.3034 0.0458 1.1601
H -1.1654 -2.2656 1.4670
C 1.4218 0.9861 0.9673
C -0.4357 -1.2472 -0.2594
C 0.1185 1.3194 0.2420
H -2.6047 1.4576 -0.2045
H -2.5707 1.3891 -2.6814
H -0.4353 2.6705 -2.9375

Rotational constants (GHz): 0.892, 0.609, 0.475